# Conformers (computed, gas phase, atoms numbered as in the SMILES, hydrogens last, from a machine-learned potential, ±0.1 kcal/mol)

## CCc1cc(CCCc2ccnnc2)nc(C(C)=O)c1

conformer,shape,energy above the lowest (kcal/mol)
1,C1-C2-C3-C4 82°; C4-C5-C6-C7 118°; C5-C6-C7-C8 -79°; C6-C7-C8-C9 58°; C7-C8-C9-C10 60°,0.00
2,C1-C2-C3-C4 81°; C4-C5-C6-C7 -127°; C5-C6-C7-C8 53°; C6-C7-C8-C9 53°; C7-C8-C9-C10 63°,0.43
3,C1-C2-C3-C4 88°; C4-C5-C6-C7 59°; C5-C6-C7-C8 57°; C6-C7-C8-C9 -77°; C7-C8-C9-C10 118°,0.62
4,C1-C2-C3-C4 99°; C4-C5-C6-C7 -78°; C5-C6-C7-C8 -65°; C6-C7-C8-C9 -69°; C7-C8-C9-C10 89°,1.28
5,C1-C2-C3-C4 90°; C4-C5-C6-C7 79°; C5-C6-C7-C8 66°; C6-C7-C8-C9 69°; C7-C8-C9-C10 88°,1.54

## NC(=O)c1snc2cnccc12

conformer,shape,energy above the lowest (kcal/mol)
1,H13-N1-C2-O3 8°; N1-C2-C4-S5 -16°,0.00
2,H13-N1-C2-O3 10°; N1-C2-C4-S5 161°,0.37

## CN(CCc1ccccc1)C(=O)CC#N

conformer,shape,energy above the lowest (kcal/mol)
1,C1-N2-C3-C4 98°; N2-C3-C4-C5 -55°; C3-C4-C5-C6 94°; C1-N2-C11-O12 -177°; N2-C11-C13-C14 -67°,0.00
2,C1-N2-C3-C4 79°; N2-C3-C4-C5 67°; C3-C4-C5-C6 88°; C1-N2-C11-O12 -1°; N2-C11-C13-C14 -69°,0.08
3,C1-N2-C3-C4 -102°; N2-C3-C4-C5 56°; C3-C4-C5-C6 81°; C1-N2-C11-O12 178°; N2-C11-C13-C14 -60°,0.60
4,C1-N2-C3-C4 98°; N2-C3-C4-C5 -53°; C3-C4-C5-C6 -78°; C1-N2-C11-O12 -173°; N2-C11-C13-C14 68°,0.84
5,C1-N2-C3-C4 72°; N2-C3-C4-C5 61°; C3-C4-C5-C6 83°; C1-N2-C11-O12 -179°; N2-C11-C13-C14 -61°,1.18

## CNC(=O)[C@@H](N)[SiH3]

conformer,shape,energy above the lowest (kcal/mol)
1,C1-N2-C3-O4 4°; N2-C3-C5-N6 -13°; C3-C5-N6-H13 -81°,0.00
2,C1-N2-C3-O4 1°; N2-C3-C5-N6 14°; C3-C5-N6-H13 89°; hydrogen bond N2-H···N6 2.16 Å,0.37
3,C1-N2-C3-O4 -6°; N2-C3-C5-N6 159°; C3-C5-N6-H13 -70°,1.85
4,C1-N2-C3-O4 -2°; N2-C3-C5-N6 156°; C3-C5-N6-H13 -71°,1.90
5,C1-N2-C3-O4 -3°; N2-C3-C5-N6 -12°; C3-C5-N6-H13 -57°,3.14